Relaxed molecules, calculated positions (pm). Atoms in the order of the SMILES, hydrogens last

## C#CC[C@H](O)CP(C)C

| atom | x (pm) | y (pm) | z (pm) |
| --- | --- | --- | --- |
| C1 | -388.0 | 55.5 | -220.0 |
| C2 | -289.5 | 95.2 | -162.9 |
| C3 | -167.3 | 133.5 | -92.5 |
| C4 | -72.9 | 13.8 | -77.8 |
| O5 | -137.4 | -92.1 | -8.9 |
| C6 | 51.2 | 50.5 | 0.8 |
| P7 | 174.1 | -87.3 | 12.6 |
| C8 | 114.2 | -174.3 | 162.5 |
| C9 | 311.0 | 8.4 | 89.4 |
| H10 | -475.6 | 23.6 | -270.7 |
| H11 | -192.6 | 171.0 | 6.8 |
| H12 | -116.8 | 213.4 | -146.9 |
| H13 | -43.5 | -19.8 | -177.9 |
| H14 | -218.5 | -112.6 | -56.4 |
| H15 | 101.5 | 132.9 | -50.3 |
| H16 | 22.8 | 85.1 | 100.7 |
| H17 | 96.7 | -105.0 | 245.0 |
| H18 | 188.9 | -247.6 | 193.0 |
| H19 | 21.3 | -226.1 | 139.5 |
| H20 | 354.1 | 76.8 | 16.4 |
| H21 | 277.1 | 65.5 | 176.2 |
| H22 | 389.3 | -60.4 | 121.3 |

## Sc1ccc(Cl)cc1

| atom | x (pm) | y (pm) | z (pm) |
| --- | --- | --- | --- |
| S1 | 122.9 | -261.5 | 26.8 |
| C2 | 48.7 | -102.2 | 12.8 |
| C3 | -8.5 | -55.7 | -105.5 |
| C4 | -65.5 | 70.9 | -110.8 |
| C5 | -65.4 | 150.9 | 2.5 |
| Cl6 | -136.3 | 308.6 | -4.1 |
| C7 | -9.0 | 105.9 | 121.2 |
| C8 | 48.1 | -20.6 | 125.9 |
| H9 | 101.2 | -299.3 | -99.4 |
| H10 | -8.9 | -117.7 | -194.0 |
| H11 | -109.9 | 107.2 | -202.3 |
| H12 | -9.6 | 169.2 | 208.5 |
| H13 | 92.1 | -55.8 | 218.2 |